**Conformers, calculated (isolated molecules, atoms numbered as in the SMILES, hydrogens last, ±0.1 kcal/mol)**

CO/N=C\C=C\C#N:

conformer	shape	energy above the lowest (kcal/mol)
1	C1-O2-N3-C4 -180°; N3-C4-C5-C6 180°	0.00
2	C1-O2-N3-C4 179°; N3-C4-C5-C6 0°	1.61

CO/N=C/C=C/CC(=O)O:

conformer	shape	energy above the lowest (kcal/mol)
1	C1-O2-N3-C4 178°; N3-C4-C5-C6 -180°; C5-C6-C7-C8 131°; C6-C7-C8-O9 13°; C7-C8-O10-H19 -178°	0.00
2	C1-O2-N3-C4 179°; N3-C4-C5-C6 180°; C5-C6-C7-C8 118°; C6-C7-C8-O9 -124°; C7-C8-O10-H19 -180°	0.44
3	C1-O2-N3-C4 179°; N3-C4-C5-C6 179°; C5-C6-C7-C8 -4°; C6-C7-C8-O9 -28°; C7-C8-O10-H19 177°	1.87

CO/N=C\C=C/CC(=O)O:

conformer	shape	energy above the lowest (kcal/mol)
1	C1-O2-N3-C4 -179°; N3-C4-C5-C6 -178°; C5-C6-C7-C8 -143°; C6-C7-C8-O9 -12°; C7-C8-O10-H19 179°	0.00
2	C1-O2-N3-C4 -179°; N3-C4-C5-C6 -177°; C5-C6-C7-C8 -104°; C6-C7-C8-O9 115°; C7-C8-O10-H19 178°	0.46
3	C1-O2-N3-C4 180°; N3-C4-C5-C6 -174°; C5-C6-C7-C8 -87°; C6-C7-C8-O9 103°; C7-C8-O10-H19 177°	0.48

CO/N=C\C=C\CC(=O)O:

conformer	shape	energy above the lowest (kcal/mol)
1	C1-O2-N3-C4 -180°; N3-C4-C5-C6 -180°; C5-C6-C7-C8 132°; C6-C7-C8-O9 12°; C7-C8-O10-H19 -178°	0.00
2	C1-O2-N3-C4 179°; N3-C4-C5-C6 -179°; C5-C6-C7-C8 -119°; C6-C7-C8-O9 127°; C7-C8-O10-H19 -180°	0.47
3	C1-O2-N3-C4 -180°; N3-C4-C5-C6 179°; C5-C6-C7-C8 3°; C6-C7-C8-O9 -92°; C7-C8-O10-H19 -178°	1.56

CO/N=C/C=C/CO:

conformer	shape	energy above the lowest (kcal/mol)
1	C1-O2-N3-C4 180°; N3-C4-C5-C6 180°; C5-C6-C7-O8 122°; C6-C7-O8-H17 -58°	0.00
2	C1-O2-N3-C4 180°; N3-C4-C5-C6 180°; C5-C6-C7-O8 -5°; C6-C7-O8-H17 -64°	0.28
3	C1-O2-N3-C4 180°; N3-C4-C5-C6 -180°; C5-C6-C7-O8 -1°; C6-C7-O8-H17 179°	0.70
4	C1-O2-N3-C4 179°; N3-C4-C5-C6 180°; C5-C6-C7-O8 127°; C6-C7-O8-H17 172°	1.11
5	C1-O2-N3-C4 180°; N3-C4-C5-C6 -179°; C5-C6-C7-O8 118°; C6-C7-O8-H17 65°	1.45

CO/N=C/C=C\CO:

conformer	shape	energy above the lowest (kcal/mol)
1	C1-O2-N3-C4 177°; N3-C4-C5-C6 -28°; C5-C6-C7-O8 77°; C6-C7-O8-H17 -69°; hydrogen bond O8-H···N3 2.07 Å	0.00
2	C1-O2-N3-C4 179°; N3-C4-C5-C6 180°; C5-C6-C7-O8 -121°; C6-C7-O8-H17 57°	0.22
3	C1-O2-N3-C4 178°; N3-C4-C5-C6 -179°; C5-C6-C7-O8 -130°; C6-C7-O8-H17 -172°	1.19
4	C1-O2-N3-C4 -179°; N3-C4-C5-C6 179°; C5-C6-C7-O8 56°; C6-C7-O8-H17 50°	1.21
5	C1-O2-N3-C4 180°; N3-C4-C5-C6 180°; C5-C6-C7-O8 0°; C6-C7-O8-H17 -180°	1.43